Computed enthalpies of isomers (gas phase, 298.15 K, ±0.011 eV):

C11H12ClNO:

isomer,relative enthalpy (eV)
CC(=O)N/C=C(\C)c1ccc(Cl)cc1,0.022
CC(=O)N/C=C(/C)c1ccc(Cl)cc1,0.000

C8H13BrN6OS:

isomer,relative enthalpy (eV)
CS/C(=N\O)n1cc(Br)nc1/C=C/NNCN,0.273
CS/C(=N/O)n1cc(Br)nc1/C=C/NNCN,0.199
CS/C(=N\O)n1cc(Br)nc1/C=C\NNCN,0.060
CS/C(=N/O)n1cc(Br)nc1/C=C\NNCN,0.000